**Reaction energies, calculated (gas phase, 298.15 K, machine-learned potential, ±0.03 eV)**

{"reaction": "C#CC1CCC(C)C1C(C)C + C -> C#C + CC(C)C1C(C)CCC1C", "type": "exchange of groups with methane", "reaction_enthalpy_ev": 0.350, "gibbs_energy_of_reaction_ev": 0.355}
{"reaction": "C#CC1CCC(Cl)C1C + C -> C#C + CC1CCC(Cl)C1C", "type": "exchange of groups with methane", "reaction_enthalpy_ev": 0.302, "gibbs_energy_of_reaction_ev": 0.290}
{"reaction": "C#CC1CCC(OC)CN1 + C -> C#C + COC1CCC(C)NC1", "type": "exchange of groups with methane", "reaction_enthalpy_ev": 0.225, "gibbs_energy_of_reaction_ev": 0.230}
{"reaction": "C#CC1CCC(P(C)C)C2SCOCC12 + ClCl -> C#CC1C(Cl)CC(P(C)C)C2SCOCC12 + Cl", "type": "chlorination of a saturated carbon", "reaction_enthalpy_ev": -1.340, "gibbs_energy_of_reaction_ev": -1.304}